## Proton affinities, computed (isolated molecules, 298.15 K, ±0.03 eV)

### CN(C)C1CCCC(c2ccccc2)N1

ion formed                    atom  proton affinity (eV)
CN(C)C1CCCC(c2ccccc2)[NH2+]1  N     10.143
C[NH+](C)C1CCCC(c2ccccc2)N1   N     10.128

### COC(=O)C1CCCC(Br)N1

ion formed                atom  proton affinity (eV)
COC(=O)C1CCCC(Br)[NH2+]1  N     9.375
COC(=[OH+])C1CCCC(Br)N1   O     8.783

### COC(=O)C1CCCC(C(=O)OC)N1

ion formed                     atom  proton affinity (eV)
COC(=O)C1CCCC(C(=O)OC)[NH2+]1  N     9.996
COC(=O)C1CCCC(C(=[OH+])OC)N1   O     9.472